Computed electron affinities of radicals (gas phase, 298.15 K, from a machine-learned potential, ±0.4 kcal/mol)

radical: anion; electron affinity (kcal/mol)
CC1([O])OCCO1: CC1([O-])OCCO1; 65.4